Bond lengths and angles (computed, isolated molecules, atoms numbered as in the SMILES, hydrogens last)

CCCOC(=S)CB(O)O

bond	length (Å)
C1-C2	1.522
C2-C3	1.510
C3-O4	1.441
O4-C5	1.323
C5=S6	1.646
C5-C7	1.492
C7-B8	1.592
B8-O9	1.353
B8-O10	1.360
C1-H11	1.088
C1-H12	1.088
C1-H13	1.090
C2-H14	1.091
C2-H15	1.091
C3-H16	1.090
C3-H17	1.089
C7-H18	1.088
C7-H19	1.093
O9-H20	0.968
O10-H21	0.960

angle	value (degrees)
C1-C2-C3	112.8
C2-C3-O4	107.2
C3-O4-C5	118.9
O4-C5-S6	124.5
O4-C5-C7	111.2
S6-C5-C7	124.3
C5-C7-B8	114.8
C7-B8-O9	123.5
C7-B8-O10	116.7
O9-B8-O10	119.8

CCCOC(=S)CC(C)=O

bond	length (Å)
C1-C2	1.522
C2-C3	1.510
C3-O4	1.439
O4-C5	1.329
C5=S6	1.630
C5-C7	1.503
C7-C8	1.526
C8-C9	1.505
C8=O10	1.208
C1-H11	1.089
C1-H12	1.088
C1-H13	1.091
C2-H14	1.091
C2-H15	1.091
C3-H16	1.091
C3-H17	1.089
C7-H18	1.088
C7-H19	1.089
C9-H20	1.091
C9-H21	1.090
C9-H22	1.085

angle	value (degrees)
C1-C2-C3	112.6
C2-C3-O4	107.0
C3-O4-C5	118.9
O4-C5-S6	125.9
O4-C5-C7	108.9
S6-C5-C7	125.1
C5-C7-C8	112.2
C7-C8-C9	116.8
C7-C8-O10	120.7
C9-C8-O10	122.6